# Conformers (computed, gas phase, atoms numbered as in the SMILES, hydrogens last, from a machine-learned potential, ±0.1 kcal/mol)

## C=C[C@@]1([C@](O)(C=O)n2nnc([N+](=O)[O-])n2)CN[C@H](N)O1

conformer,shape,relative energy (kcal/mol)
1,C1-C2-C3-C4 122°; C2-C3-C4-O5 -180°; C3-C4-O5-H24 20°; C3-C4-C6-O7 11°; C3-C4-N8-N9 95°; hydrogen bond O5-H···N19 1.78 Å,0.00
2,C1-C2-C3-C4 116°; C2-C3-C4-O5 54°; C3-C4-O5-H24 -136°; C3-C4-C6-O7 129°; C3-C4-N8-N9 -91°; hydrogen bond O5-H···O7 2.01 Å,1.42
3,C1-C2-C3-C4 124°; C2-C3-C4-O5 65°; C3-C4-O5-H24 -137°; C3-C4-C6-O7 130°; C3-C4-N8-N9 94°; hydrogen bond O5-H···O7 2.02 Å,1.51
4,C1-C2-C3-C4 120°; C2-C3-C4-O5 179°; C3-C4-O5-H24 47°; C3-C4-C6-O7 11°; C3-C4-N8-N9 95°; hydrogen bond O5-H···N19 1.79 Å,3.03

## C=C[C@@]1([C@@](O)(CO)NO)COC[C@H]2CCN[C@@]21Cl

conformer,shape,relative energy (kcal/mol)
1,C1-C2-C3-C4 87°; C2-C3-C4-O5 -73°; C3-C4-O5-H22 155°; C3-C4-C6-O7 177°; C4-C6-O7-H25 -81°; C2 on C3 equatorial; C4 on C3 axial; C14 on C13 equatorial; N16 on C17 equatorial; Cl18 on C17 axial; hydrogen bond O5-H···O7 2.28 Å; hydrogen bond O9-H···O11 1.86 Å; hydrogen bond N16-H···O5 1.96 Å,0.00
2,C1-C2-C3-C4 -84°; C2-C3-C4-O5 -150°; C3-C4-O5-H22 151°; C3-C4-C6-O7 -158°; C4-C6-O7-H25 -68°; C2 on C3 equatorial; C4 on C3 axial; C14 on C13 equatorial; N16 on C17 equatorial; Cl18 on C17 axial; hydrogen bond O5-H···O7 1.92 Å; hydrogen bond O7-H···O9 2.05 Å; hydrogen bond N16-H···O5 2.24 Å,1.11
3,C1-C2-C3-C4 -102°; C2-C3-C4-O5 -52°; C3-C4-O5-H22 149°; C3-C4-C6-O7 -165°; C4-C6-O7-H25 -64°; C2 on C3 equatorial; C4 on C3 axial; C14 on C13 equatorial; N16 on C17 equatorial; Cl18 on C17 axial; hydrogen bond O5-H···O7 2.03 Å; hydrogen bond N8-H···O11 2.25 Å; hydrogen bond N16-H···O5 2.14 Å,2.06
4,C1-C2-C3-C4 -109°; C2-C3-C4-O5 -164°; C3-C4-O5-H22 56°; C3-C4-C6-O7 -55°; C4-C6-O7-H25 -169°; hydrogen bond O5-H···N16 1.87 Å; hydrogen bond N16-H···O7 2.00 Å,3.94
5,C1-C2-C3-C4 -126°; C2-C3-C4-O5 -63°; C3-C4-O5-H22 -53°; C3-C4-C6-O7 66°; C4-C6-O7-H25 162°; hydrogen bond O5-H···N16 1.77 Å,4.88

## C=C[C@@]1([C@@](O)(CO)NO)COC[C@H]2CCN[C@]21Cl

conformer,shape,relative energy (kcal/mol)
1,C1-C2-C3-C4 79°; C2-C3-C4-O5 -49°; C3-C4-O5-H22 -56°; C3-C4-C6-O7 -54°; C4-C6-O7-H25 -54°; C2 on C3 equatorial; C4 on C3 axial; C14 on C13 equatorial; N16 on C17 axial; Cl18 on C17 equatorial; hydrogen bond N8-H···O11 2.13 Å,0.00
2,C1-C2-C3-C4 72°; C2-C3-C4-O5 -55°; C3-C4-O5-H22 -63°; C3-C4-C6-O7 -148°; C4-C6-O7-H25 21°; C2 on C3 equatorial; C4 on C3 axial; C14 on C13 equatorial; N16 on C17 axial; Cl18 on C17 equatorial; hydrogen bond O7-H···O5 1.93 Å; hydrogen bond N8-H···O11 2.04 Å,2.71
3,C1-C2-C3-C4 -111°; C2-C3-C4-O5 175°; C3-C4-O5-H22 -34°; C3-C4-C6-O7 -97°; C4-C6-O7-H25 -39°; C2 on C3 equatorial; C4 on C3 axial; C14 on C13 equatorial; N16 on C17 axial; Cl18 on C17 equatorial; hydrogen bond O5-H···O11 1.75 Å; hydrogen bond O7-H···O5 2.03 Å,4.08
4,C1-C2-C3-C4 -135°; C2-C3-C4-O5 166°; C3-C4-O5-H22 -31°; C3-C4-C6-O7 60°; C4-C6-O7-H25 -91°; C2 on C3 equatorial; C4 on C3 axial; C14 on C13 equatorial; N16 on C17 axial; Cl18 on C17 equatorial; hydrogen bond O5-H···O11 1.77 Å,4.54